## Computed conformers (isolated molecules, atoms numbered as in the SMILES, hydrogens last, machine-learned potential, ±0.004 eV)

### O=Cc1nc(Cc2cocc2C=O)cs1

conformer: shape | ΔE (eV)
- 1: O1-C2-C3-N4 180°; N4-C5-C6-C7 -77°; C5-C6-C7-C8 100°; C10-C11-C12-O13 178° | 0.000
- 2: O1-C2-C3-N4 -180°; N4-C5-C6-C7 -170°; C5-C6-C7-C8 -107°; C10-C11-C12-O13 -178° | 0.065
- 3: O1-C2-C3-N4 180°; N4-C5-C6-C7 -69°; C5-C6-C7-C8 8°; C10-C11-C12-O13 -180° | 0.065

### O=Cc1nc(OB(O)O)c(C(F)(F)F)[nH]1

- 1: O1-C2-C3-N4 180°; N4-C5-O6-B7 0°; C5-O6-B7-O8 0°; O6-B7-O8-H17 0°; O6-B7-O9-H18 0°; hydrogen bond O8-H···N4 1.94 Å | 0.000
- 2: O1-C2-C3-N4 -180°; N4-C5-O6-B7 -119°; C5-O6-B7-O8 -179°; O6-B7-O8-H17 0°; O6-B7-O9-H18 -180° | 0.108
- 3: O1-C2-C3-N4 -180°; N4-C5-O6-B7 -91°; C5-O6-B7-O8 178°; O6-B7-O8-H17 -1°; O6-B7-O9-H18 180° | 0.115

### O=Cc1nc(OC(=O)c2nnn[nH]2)[nH]c1CO

- 1: O1-C2-C3-N4 -175°; N4-C5-O6-C7 180°; C5-O6-C7-O8 1°; O6-C7-C9-N10 -180°; N14-C15-C16-O17 124°; hydrogen bond N14-H···O8 2.06 Å; hydrogen bond O17-H···O1 1.98 Å | 0.000
- 2: O1-C2-C3-N4 175°; N4-C5-O6-C7 -178°; C5-O6-C7-O8 -1°; O6-C7-C9-N10 1°; N14-C15-C16-O17 -124°; hydrogen bond N14-H···O8 2.05 Å; hydrogen bond O17-H···O1 1.98 Å | 0.003
- 3: O1-C2-C3-N4 -180°; N4-C5-O6-C7 179°; C5-O6-C7-O8 0°; O6-C7-C9-N10 179°; N14-C15-C16-O17 1°; hydrogen bond N14-H···O8 2.11 Å | 0.038
- 4: O1-C2-C3-N4 -177°; N4-C5-O6-C7 -180°; C5-O6-C7-O8 1°; O6-C7-C9-N10 -1°; N14-C15-C16-O17 -31°; hydrogen bond N14-H···O8 2.09 Å | 0.064
- 5: O1-C2-C3-N4 177°; N4-C5-O6-C7 180°; C5-O6-C7-O8 0°; O6-C7-C9-N10 -180°; N14-C15-C16-O17 32°; hydrogen bond N14-H···O8 2.10 Å | 0.065

### O=Cc1nc(S(=O)(=O)Nc2ncccc2C(=O)O)nn1C(F)(F)F

- 1: O1-C2-C3-N4 -178°; N4-C5-S6-O7 -67°; C5-S6-N9-C10 63°; S6-N9-C10-N11 -9°; C14-C15-C16-O17 -175°; hydrogen bond N9-H···O17 1.91 Å | 0.000
- 2: O1-C2-C3-N4 177°; N4-C5-S6-O7 71°; C5-S6-N9-C10 -60°; S6-N9-C10-N11 5°; C14-C15-C16-O17 176°; hydrogen bond N9-H···O17 1.90 Å | 0.001
- 3: O1-C2-C3-N4 -179°; N4-C5-S6-O7 -162°; C5-S6-N9-C10 -62°; S6-N9-C10-N11 8°; C14-C15-C16-O17 -5° | 0.112
- 4: O1-C2-C3-N4 -179°; N4-C5-S6-O7 -96°; C5-S6-N9-C10 -64°; S6-N9-C10-N11 7°; C14-C15-C16-O17 -6° | 0.122

### O=Cc1nc2c([nH]1)C[C@H](/C=N/O)CC2

- 1: O1-C2-C3-N4 180°; C8-C9-C10-N11 -3°; C10-N11-O12-H21 180° | 0.000
- 2: O1-C2-C3-N4 -180°; C8-C9-C10-N11 116°; C10-N11-O12-H21 -180° | 0.015
- 3: O1-C2-C3-N4 179°; C8-C9-C10-N11 2°; C10-N11-O12-H21 179° | 0.018
- 4: O1-C2-C3-N4 179°; C8-C9-C10-N11 124°; C10-N11-O12-H21 180° | 0.043

### O=Cc1nc2c([nH]1)C[C@H](/C=N\O)CC2

- 1: O1-C2-C3-N4 -180°; C8-C9-C10-N11 78°; C10-N11-O12-H21 178° | 0.000
- 2: O1-C2-C3-N4 -180°; C8-C9-C10-N11 158°; C10-N11-O12-H21 -178° | 0.012
- 3: O1-C2-C3-N4 180°; C8-C9-C10-N11 -64°; C10-N11-O12-H21 -180° | 0.077